Conformers (computed, gas phase, atoms numbered as in the SMILES, hydrogens last, from a machine-learned potential, ±0.004 eV):

CN(CCCO)c1nc(/C=C/Cl)c2c(c1C#N)C[C@](C)(S)CC2

| conformer | shape | ΔE (eV) |
| --- | --- | --- |
| 1 | C1-N2-C3-C4 -160°; N2-C3-C4-C5 60°; C3-C4-C5-O6 -71°; C4-C5-O6-H33 57°; C1-N2-C7-N8 -115° | 0.000 |
| 2 | C1-N2-C3-C4 94°; N2-C3-C4-C5 -58°; C3-C4-C5-O6 -59°; C4-C5-O6-H33 -174°; C1-N2-C7-N8 -167° | 0.004 |
| 3 | C1-N2-C3-C4 -87°; N2-C3-C4-C5 178°; C3-C4-C5-O6 -63°; C4-C5-O6-H33 -71°; C1-N2-C7-N8 -4° | 0.042 |
| 4 | C1-N2-C3-C4 -163°; N2-C3-C4-C5 39°; C3-C4-C5-O6 49°; C4-C5-O6-H33 -77°; C1-N2-C7-N8 -117° | 0.044 |
| 5 | C1-N2-C3-C4 -74°; N2-C3-C4-C5 -64°; C3-C4-C5-O6 177°; C4-C5-O6-H33 -180°; C1-N2-C7-N8 163° | 0.045 |

CN(CCCO)c1nc(/C=C\Cl)c2c(c1C#N)C[C@](C)(S)CC2

| conformer | shape | ΔE (eV) |
| --- | --- | --- |
| 1 | C1-N2-C3-C4 -75°; N2-C3-C4-C5 -62°; C3-C4-C5-O6 -61°; C4-C5-O6-H33 73°; C1-N2-C7-N8 163°; hydrogen bond O6-H···N8 1.99 Å | 0.000 |
| 2 | C1-N2-C3-C4 -87°; N2-C3-C4-C5 -175°; C3-C4-C5-O6 56°; C4-C5-O6-H33 48°; C1-N2-C7-N8 -4°; hydrogen bond O6-H···N17 2.21 Å | 0.077 |
| 3 | C1-N2-C3-C4 -79°; N2-C3-C4-C5 -178°; C3-C4-C5-O6 -177°; C4-C5-O6-H33 -60°; C1-N2-C7-N8 156° | 0.249 |
| 4 | C1-N2-C3-C4 -101°; N2-C3-C4-C5 57°; C3-C4-C5-O6 175°; C4-C5-O6-H33 68°; C1-N2-C7-N8 7° | 0.295 |
| 5 | C1-N2-C3-C4 -94°; N2-C3-C4-C5 60°; C3-C4-C5-O6 177°; C4-C5-O6-H33 62°; C1-N2-C7-N8 167° | 0.325 |

O=C(O)[C@H](Cc1ccccc1)NB(O)O

| conformer | shape | ΔE (eV) |
| --- | --- | --- |
| 1 | O1-C2-O3-H16 0°; O1-C2-C4-C5 116°; C2-C4-C5-C6 -63°; C4-C5-C6-C7 89°; C2-C4-N12-B13 -161° | 0.000 |
| 2 | O1-C2-O3-H16 -1°; O1-C2-C4-C5 -111°; C2-C4-C5-C6 56°; C4-C5-C6-C7 -102°; C2-C4-N12-B13 -135° | 0.124 |
| 3 | O1-C2-O3-H16 0°; O1-C2-C4-C5 -87°; C2-C4-C5-C6 173°; C4-C5-C6-C7 -87°; C2-C4-N12-B13 -142° | 0.157 |
| 4 | O1-C2-O3-H16 -1°; O1-C2-C4-C5 -115°; C2-C4-C5-C6 56°; C4-C5-C6-C7 -98°; C2-C4-N12-B13 -128° | 0.190 |